## Conformers of CN(C)[C@H]1C[C@@H](O)C[C@@H]1F (calculated, gas phase, atoms numbered as in the SMILES, hydrogens last, ±0.1 kcal/mol)

conformer: shape | ΔE (kcal/mol)
1: C1-N2-C4-C5 -180°; C5-C6-O7-H21 56°; hydrogen bond O7-H···N2 2.08 Å | 0.00
2: C1-N2-C4-C5 174°; C5-C6-O7-H21 -174° | 1.76
3: C1-N2-C4-C5 175°; C5-C6-O7-H21 58° | 2.01
4: C1-N2-C4-C5 -174°; C5-C6-O7-H21 -57° | 2.32
5: C1-N2-C4-C5 -69°; C5-C6-O7-H21 -70° | 3.48